**Bond dissociation enthalpies of NNC1OCSC1NO (calculated, isolated molecules, 298.15 K, ±0.5 kcal/mol)**

{"bond": "C-H", "radicals_formed": "NN[C]1OCSC1NO + hydrogen atom ([H])", "bond_dissociation_enthalpy_kcal_per_mol": 95.3}
{"bond": "C-H", "radicals_formed": "NNC1OCS[C]1NO + hydrogen atom ([H])", "bond_dissociation_enthalpy_kcal_per_mol": 91.7}
{"bond": "C-H", "radicals_formed": "NNC1O[CH]SC1NO + hydrogen atom ([H])", "bond_dissociation_enthalpy_kcal_per_mol": 91.5}
{"bond": "N-H", "radicals_formed": "[NH]NC1OCSC1NO + hydrogen atom ([H])", "bond_dissociation_enthalpy_kcal_per_mol": 83.6}
{"bond": "N-H", "radicals_formed": "NNC1OCSC1[N]O + hydrogen atom ([H])", "bond_dissociation_enthalpy_kcal_per_mol": 81.9}
{"bond": "N-H", "radicals_formed": "N[N]C1OCSC1NO + hydrogen atom ([H])", "bond_dissociation_enthalpy_kcal_per_mol": 81.6}
{"bond": "O-H", "radicals_formed": "NNC1OCSC1N[O] + hydrogen atom ([H])", "bond_dissociation_enthalpy_kcal_per_mol": 74.5}
{"bond": "C-N", "radicals_formed": "[NH]N + ONC1[CH]OCS1", "bond_dissociation_enthalpy_kcal_per_mol": 68.8}
{"bond": "N-N", "radicals_formed": "amino radical ([NH2]) + [NH]C1OCSC1NO", "bond_dissociation_enthalpy_kcal_per_mol": 67.7}
{"bond": "C-N", "radicals_formed": "NNC1[CH]SCO1 + [NH]O", "bond_dissociation_enthalpy_kcal_per_mol": 62.7}
{"bond": "N-O", "radicals_formed": "[NH]C1SCOC1NN + hydroxyl radical ([OH])", "bond_dissociation_enthalpy_kcal_per_mol": 61.3}